Electron affinities of radicals, calculated (isolated molecules, 298.15 K, ±0.02 eV)

radical	anion	electron affinity (eV)
[NH]C=CC=Cc1ccco1	[NH-]C=CC=Cc1ccco1	1.644
[CH2]C(=O)NN1CC(F)CC1=O	[CH2-]C(=O)NN1CC(F)CC1=O	2.084
FC(F)C1CCC([S])C1	FC(F)C1CCC([S-])C1	2.466
CC(=O)NN1CC(F)[CH]C1=O	CC(=O)NN1CC(F)[CH-]C1=O	2.673
CC(=O)[N]N1CC(F)CC1=O	CC(=O)[N-]N1CC(F)CC1=O	2.717
[O]CC(Br)c1ccc(Cl)cc1	[O-]CC(Br)c1ccc(Cl)cc1	2.721